Bond strengths, calculated (isolated molecules, 298.15 K, ±1.9 kJ/mol)

CCOc1nnc[nH]1

bond: radicals formed | bond dissociation enthalpy (kJ/mol)
C-H: CCOc1nn[c][nH]1 + hydrogen atom, [H] | 493
C-O: CC[O] + [c]1nnc[nH]1 | 466
C-H: [CH2]COc1nnc[nH]1 + hydrogen atom, [H] | 431
C-H: C[CH]Oc1nnc[nH]1 + hydrogen atom, [H] | 412
N-H: CCOC1=NN=C[N]1 + hydrogen atom, [H] | 388
C-C: methyl radical, [CH3] + [CH2]Oc1nnc[nH]1 | 382
C-O: ethyl radical, [CH2]C + [O]c1nnc[nH]1 | 269

CCOc1nnco1

C-H: CCOc1nn[c]o1 + hydrogen atom, [H] | 505
C-O: CC[O] + [c]1nnco1 | 481
C-H: [CH2]COc1nnco1 + hydrogen atom, [H] | 432
C-H: C[CH]Oc1nnco1 + hydrogen atom, [H] | 414
C-C: methyl radical, [CH3] + [CH2]Oc1nnco1 | 386
C-O: ethyl radical, [CH2]C + [O]c1nnco1 | 274